Computed reaction energies (gas phase, 298.15 K, ±4 kJ/mol):

| reaction | type | heat of reaction (kJ/mol) | ΔG (kJ/mol) | log10 K |
| --- | --- | --- | --- | --- |
| CN(C=C[Si](C)(C)C)Cc1ccc(Cl)cc1 + hydrogen chloride (Cl) → CN(Cc1ccc(Cl)cc1)CC(Cl)[Si](C)(C)C | addition of hydrogen chloride to the C=C bond | -29 | 18 | -3.1 |
| CN(C=C[Si](C)(C)C)Cc1ccc(Cl)cc1 + 1,3-butadiene (C=CC=C) → CN(Cc1ccc(Cl)cc1)C1CC=CCC1[Si](C)(C)C | Diels-Alder reaction with 1,3-butadiene | -128 | -61 | 10.7 |
| CN(C=C[Si](C)(C)C)Cc1ccc(Cl)cc1 + hydrogen bromide (Br) → CN(Cc1ccc(Cl)cc1)CC(Br)[Si](C)(C)C | addition of hydrogen bromide to the C=C bond | -42 | 6 | -1.1 |
| CN(C=C[Si](C)(C)C)Cc1ccc(Cl)cc1 + hydrogen bromide (Br) → CN(Cc1ccc(Cl)cc1)C(Br)C[Si](C)(C)C | addition of hydrogen bromide to the C=C bond | -80 | -32 | 5.5 |
| CN(C=Cc1ccc(C#N)cc1)CCC(=O)O + nitric acid (O[N+](=O)[O-]) → CN(C=Cc1ccc(C#N)cc1[N+](=O)[O-])CCC(=O)O + water (O) | nitration of the aromatic ring with nitric acid | -114 | -106 | 18.5 |
| CN(C=Cc1ccc(C#N)cc1)CCC(=O)O + nitric acid (O[N+](=O)[O-]) → CN(C=Cc1ccc(C#N)c([N+](=O)[O-])c1)CCC(=O)O + water (O) | nitration of the aromatic ring with nitric acid | -107 | -99 | 17.3 |
| CN(C=Cc1ccc(C#N)cc1)CCC(=O)O + methylamine (CN) → CNC(=O)CCN(C)C=Cc1ccc(C#N)cc1 + water (O) | condensation of the acid with methylamine | -32 | -28 | 4.9 |
| CN(C=Cc1ccc(C#N)cc1)CCC(=O)O + chlorine (ClCl) → CN(C=Cc1ccc(C#N)cc1)CC(Cl)C(=O)O + hydrogen chloride (Cl) | chlorination of a saturated carbon | -107 | -104 | 18.2 |